## Torsional profiles (calculated, gas phase, the rest relaxed at each angle, atoms numbered as in the SMILES, hydrogens last, ±0.004 eV)

### CC[C@@H](C)S

{"c1_c2_c3_c4_angle_degrees": -150, "relative_energy_ev": 0.137}
{"c1_c2_c3_c4_angle_degrees": -120, "relative_energy_ev": 0.238}
{"c1_c2_c3_c4_angle_degrees": -90, "relative_energy_ev": 0.107}
{"c1_c2_c3_c4_angle_degrees": -60, "relative_energy_ev": 0.026}
{"c1_c2_c3_c4_angle_degrees": -30, "relative_energy_ev": 0.127}
{"c1_c2_c3_c4_angle_degrees": 0, "relative_energy_ev": 0.250}
{"c1_c2_c3_c4_angle_degrees": 30, "relative_energy_ev": 0.114}
{"c1_c2_c3_c4_angle_degrees": 60, "relative_energy_ev": 0.014}
{"c1_c2_c3_c4_angle_degrees": 90, "relative_energy_ev": 0.076}
{"c1_c2_c3_c4_angle_degrees": 120, "relative_energy_ev": 0.149}
{"c1_c2_c3_c4_angle_degrees": 150, "relative_energy_ev": 0.043}
{"c1_c2_c3_c4_angle_degrees": 180, "relative_energy_ev": 0.004}

### O=C1C[C@@H](O)C(=O)N1

{"c3_c4_o5_h12_angle_degrees": -150, "relative_energy_ev": 0.085}
{"c3_c4_o5_h12_angle_degrees": -120, "relative_energy_ev": 0.147}
{"c3_c4_o5_h12_angle_degrees": -90, "relative_energy_ev": 0.162}
{"c3_c4_o5_h12_angle_degrees": -60, "relative_energy_ev": 0.177}
{"c3_c4_o5_h12_angle_degrees": -30, "relative_energy_ev": 0.227}
{"c3_c4_o5_h12_angle_degrees": 0, "relative_energy_ev": 0.246}
{"c3_c4_o5_h12_angle_degrees": 30, "relative_energy_ev": 0.194}
{"c3_c4_o5_h12_angle_degrees": 60, "relative_energy_ev": 0.146}
{"c3_c4_o5_h12_angle_degrees": 90, "relative_energy_ev": 0.115}
{"c3_c4_o5_h12_angle_degrees": 120, "relative_energy_ev": 0.053}
{"c3_c4_o5_h12_angle_degrees": 150, "relative_energy_ev": 0.001}
{"c3_c4_o5_h12_angle_degrees": 180, "relative_energy_ev": 0.016}